Computed effects of one substituent (isolated molecules, 298.15 K, machine-learned potential, ±2 kJ/mol)

Bond dissociation enthalpy:

substituent,molecule,product,bond dissociation enthalpy (kJ/mol)
methoxy,COCC(=O)Nc1cccc(C(C)(C)C)c1,COCC(=O)Nc1cc[c]c(C(C)(C)C)c1 + [H],468
formyl,CC(C)(C)c1cccc(NC(=O)CC=O)c1,CC(C)(C)c1[c]ccc(NC(=O)CC=O)c1 + [H],469
dimethylamino,CN(C)CC(=O)Nc1cccc(C(C)(C)C)c1,CN(C)CC(=O)Nc1cc[c]c(C(C)(C)C)c1 + [H],469
tert-butyl,CC(C)(C)CC(=O)Nc1cccc(C(C)(C)C)c1,CC(C)(C)CC(=O)Nc1cc[c]c(C(C)(C)C)c1 + [H],469
methylthio,CSCC(=O)Nc1cccc(C(C)(C)C)c1,CSCC(=O)Nc1cc[c]c(C(C)(C)C)c1 + [H],469
H,CC(=O)Nc1cccc(C(C)(C)C)c1,CC(=O)Nc1cc[c]c(C(C)(C)C)c1 + [H],469
fluoro,CC(C)(C)c1cccc(NC(=O)CF)c1,CC(C)(C)c1[c]ccc(NC(=O)CF)c1 + [H],469
methylsulfonyl,CC(C)(C)c1cccc(NC(=O)CS(C)(=O)=O)c1,CC(C)(C)c1[c]ccc(NC(=O)CS(C)(=O)=O)c1 + [H],469

substituent,molecule,product,bond dissociation enthalpy (kJ/mol)
H,CC=C=CC(F)(F)F,CC=C=[C]C(F)(F)F + [H],396
ethyl,CCCC=C=CC(F)(F)F,CCCC=C=[C]C(F)(F)F + [H],397
tert-butyl,CC(C)(C)CC=C=CC(F)(F)F,CC(C)(C)CC=C=[C]C(F)(F)F + [H],398
methoxymethyl,COCCC=C=CC(F)(F)F,COCCC=C=[C]C(F)(F)F + [H],398
chloro,FC(F)(F)C=C=CCCl,FC(F)(F)[C]=C=CCCl + [H],398
acetamido,CC(=O)NCC=C=CC(F)(F)F,CC(=O)NCC=C=[C]C(F)(F)F + [H],400
4-pyridyl,FC(F)(F)C=C=CCc1ccncc1,FC(F)(F)[C]=C=CCc1ccncc1 + [H],401

Deprotonation enthalpy:

substituent,molecule,product,deprotonation enthalpy (kJ/mol)
carboxy,CN(C)CC(C#N)C(=O)O,CN(C)C[C-](C#N)C(=O)O,1401
4-fluorophenyl,CN(C)CC(C#N)c1ccc(F)cc1,CN(C)C[C-](C#N)c1ccc(F)cc1,1449
2-hydroxyethyl,CN(C)CC(C#N)CCO,CN(C)C[C-](C#N)CCO,1508
H,CN(C)CCC#N,CN(C)C[CH-]C#N,1543
methoxy,COC(C#N)CN(C)C,CO[C-](C#N)CN(C)C,1545
amino,CN(C)CC(N)C#N,CN(C)C[C-](N)C#N,1554